Calculated bond dissociation enthalpy by substituent (gas phase, 298.15 K, machine-learned potential, ±0.5 kcal/mol)

substituent: molecule | product | bond dissociation enthalpy (kcal/mol)
ethyl: CCCC(O)CC(=O)OC | CCC[C](O)CC(=O)OC + [H] | 93.9
formyl: COC(=O)CC(O)CC=O | COC(=O)C[C](O)CC=O + [H] | 94.4
carbamoyl: COC(=O)CC(O)CC(N)=O | COC(=O)C[C](O)CC(N)=O + [H] | 93.6
methylsulfonyl: COC(=O)CC(O)CS(C)(=O)=O | COC(=O)C[C](O)CS(C)(=O)=O + [H] | 91.0
phenyl: COC(=O)CC(O)Cc1ccccc1 | COC(=O)C[C](O)Cc1ccccc1 + [H] | 93.8
methoxy: COCC(O)CC(=O)OC | COC[C](O)CC(=O)OC + [H] | 94.0
trifluoromethyl: COC(=O)CC(O)CC(F)(F)F | COC(=O)C[C](O)CC(F)(F)F + [H] | 93.3
hydroxymethyl: COC(=O)CC(O)CCO | COC(=O)C[C](O)CCO + [H] | 94.3

methyl: C#CC(N)C(=O)OCC | C#CC([NH])C(=O)OCC + [H] | 102.8
methoxy: C#CC(N)C(=O)OCOC | C#CC([NH])C(=O)OCOC + [H] | 102.7
phenyl: C#CC(N)C(=O)OCc1ccccc1 | C#CC([NH])C(=O)OCc1ccccc1 + [H] | 102.5
isopropyl: C#CC(N)C(=O)OCC(C)C | C#CC([NH])C(=O)OCC(C)C + [H] | 102.7
ethyl: C#CC(N)C(=O)OCCC | C#CC([NH])C(=O)OCCC + [H] | 102.8
vinyl: C#CC(N)C(=O)OCC=C | C#CC([NH])C(=O)OCC=C + [H] | 102.9
fluoro: C#CC(N)C(=O)OCF | C#CC([NH])C(=O)OCF + [H] | 103.1
methylsulfonyl: C#CC(N)C(=O)OCS(C)(=O)=O | C#CC([NH])C(=O)OCS(C)(=O)=O + [H] | 104.3